# Computed conformers (isolated molecules, atoms numbered as in the SMILES, hydrogens last, ±0.1 kcal/mol)

## C=C(CO/C=C\C=O)Cc1ccccc1

conformer: shape, ΔE (kcal/mol)
1: C1-C2-C3-O4 -128°; C2-C3-O4-C5 69°; C3-O4-C5-C6 -171°; C5-C6-C7-O8 -180°; C1-C2-C9-C10 -122°, 0.00
2: C1-C2-C3-O4 130°; C2-C3-O4-C5 152°; C3-O4-C5-C6 172°; C5-C6-C7-O8 179°; C1-C2-C9-C10 124°, 0.28
3: C1-C2-C3-O4 -112°; C2-C3-O4-C5 74°; C3-O4-C5-C6 -164°; C5-C6-C7-O8 180°; C1-C2-C9-C10 114°, 0.28

## C=C(CO/C=C\C=O)OC(C)=O

1: C1-C2-C3-O4 129°; C2-C3-O4-C5 100°; C3-O4-C5-C6 -162°; C5-C6-C7-O8 179°; C1-C2-O9-C10 124°, 0.00
2: C1-C2-C3-O4 127°; C2-C3-O4-C5 98°; C3-O4-C5-C6 -165°; C5-C6-C7-O8 180°; C1-C2-O9-C10 124°, 0.00

## C=C(CO/C=C/C=O)Oc1ccccc1

1: C1-C2-C3-O4 -114°; C2-C3-O4-C5 -177°; C3-O4-C5-C6 -1°; C5-C6-C7-O8 180°; C1-C2-O9-C10 7°, 0.00
2: C1-C2-C3-O4 27°; C2-C3-O4-C5 74°; C3-O4-C5-C6 -2°; C5-C6-C7-O8 178°; C1-C2-O9-C10 -2°, 0.16
3: C1-C2-C3-O4 112°; C2-C3-O4-C5 83°; C3-O4-C5-C6 -171°; C5-C6-C7-O8 -179°; C1-C2-O9-C10 -12°, 0.74
4: C1-C2-C3-O4 121°; C2-C3-O4-C5 176°; C3-O4-C5-C6 1°; C5-C6-C7-O8 -180°; C1-C2-O9-C10 136°, 1.43

## C=C(CO/C=C\C=O)[S@@](C)=O

1: C1-C2-C3-O4 -115°; C2-C3-O4-C5 -111°; C3-O4-C5-C6 -179°; C5-C6-C7-O8 -178°; C1-C2-S9-C10 97°, 0.00
2: C1-C2-C3-O4 115°; C2-C3-O4-C5 -75°; C3-O4-C5-C6 167°; C5-C6-C7-O8 -7°; C1-C2-S9-C10 -114°, 1.18

## C=C(CO/C=C/C=O)c1ccc([N+](=O)[O-])cc1

1: C1-C2-C3-O4 -127°; C2-C3-O4-C5 -176°; C3-O4-C5-C6 -1°; C5-C6-C7-O8 180°; C1-C2-C9-C10 30°, 0.00
2: C1-C2-C3-O4 140°; C2-C3-O4-C5 -71°; C3-O4-C5-C6 -1°; C5-C6-C7-O8 -180°; C1-C2-C9-C10 145°, 0.00
3: C1-C2-C3-O4 102°; C2-C3-O4-C5 -179°; C3-O4-C5-C6 0°; C5-C6-C7-O8 -180°; C1-C2-C9-C10 28°, 0.24
4: C1-C2-C3-O4 4°; C2-C3-O4-C5 -179°; C3-O4-C5-C6 -1°; C5-C6-C7-O8 180°; C1-C2-C9-C10 145°, 0.53
5: C1-C2-C3-O4 11°; C2-C3-O4-C5 80°; C3-O4-C5-C6 -4°; C5-C6-C7-O8 180°; C1-C2-C9-C10 147°, 0.77

## C=C(CO/C=C\C=O)c1ccc([N+](=O)[O-])cc1

1: C1-C2-C3-O4 132°; C2-C3-O4-C5 -67°; C3-O4-C5-C6 166°; C5-C6-C7-O8 179°; C1-C2-C9-C10 -30°, 0.00
2: C1-C2-C3-O4 132°; C2-C3-O4-C5 -67°; C3-O4-C5-C6 170°; C5-C6-C7-O8 179°; C1-C2-C9-C10 -29°, 0.01
3: C1-C2-C3-O4 133°; C2-C3-O4-C5 -67°; C3-O4-C5-C6 160°; C5-C6-C7-O8 180°; C1-C2-C9-C10 151°, 0.02
4: C1-C2-C3-O4 102°; C2-C3-O4-C5 172°; C3-O4-C5-C6 178°; C5-C6-C7-O8 179°; C1-C2-C9-C10 31°, 0.90
5: C1-C2-C3-O4 127°; C2-C3-O4-C5 178°; C3-O4-C5-C6 -175°; C5-C6-C7-O8 -179°; C1-C2-C9-C10 150°, 0.90